# Enthalpies of homolysis, computed (gas phase, 298.15 K, machine-learned potential, ±0.5 kcal/mol)

## CC(=O)Cc1cnn[nH]1

bond: radicals formed; enthalpy of homolysis (kcal/mol)
- C-H: CC(=O)Cc1[c]nn[nH]1 + [H] (hydrogen atom); 119.3
- C-C: [CH2]C(C)=O + [c]1cnn[nH]1; 107.8
- N-H: CC(=O)CC1=CN=N[N]1 + [H] (hydrogen atom); 106.5
- C-H: [CH2]C(=O)Cc1cnn[nH]1 + [H] (hydrogen atom); 96.4
- C-C: [CH3] (methyl radical) + O=[C]Cc1cnn[nH]1; 87.0
- C-H: CC(=O)[CH]c1cnn[nH]1 + [H] (hydrogen atom); 80.4
- C-C: C[C]=O (acetyl radical) + [CH2]c1cnn[nH]1; 73.1

## CC(=O)Nn1ccnn1

- C-H: CC(=O)Nn1[c]cnn1 + [H] (hydrogen atom); 122.2
- C-H: CC(=O)Nn1c[c]nn1 + [H] (hydrogen atom); 119.6
- C-H: [CH2]C(=O)Nn1ccnn1 + [H] (hydrogen atom); 98.6
- N-H: CC(=O)[N]n1ccnn1 + [H] (hydrogen atom); 94.3
- C-C: [CH3] (methyl radical) + O=[C]Nn1ccnn1; 91.6
- N-N: CC([NH])=O + C1=CN=N[N]1; 79.5
- C-N: C[C]=O (acetyl radical) + [NH]n1ccnn1; 76.8

## CCn1ccnn1

- C-H: CCn1[c]cnn1 + [H] (hydrogen atom); 120.8
- C-H: CCn1c[c]nn1 + [H] (hydrogen atom); 119.3
- C-H: [CH2]Cn1ccnn1 + [H] (hydrogen atom); 102.5
- C-N: [CH2]C (ethyl radical) + C1=CN=N[N]1; 96.0
- C-H: C[CH]n1ccnn1 + [H] (hydrogen atom); 93.4
- C-C: [CH3] (methyl radical) + [CH2]n1ccnn1; 85.5

## COc1ccc(-n2ccnn2)cc1

- C-H: COc1ccc(-n2[c]cnn2)cc1 + [H] (hydrogen atom); 120.3
- C-H: COc1ccc(-n2c[c]nn2)cc1 + [H] (hydrogen atom); 119.7
- C-H: COc1[c]cc(-n2ccnn2)cc1 + [H] (hydrogen atom); 113.0
- C-H: COc1c[c]c(-n2ccnn2)cc1 + [H] (hydrogen atom); 112.8
- C-N: COc1cc[c]cc1 + C1=CN=N[N]1; 109.6
- C-O: C[O] (methoxy radical) + [c]1ccc(-n2ccnn2)cc1; 102.4
- C-H: [CH2]Oc1ccc(-n2ccnn2)cc1 + [H] (hydrogen atom); 97.9
- C-O: [CH3] (methyl radical) + [O]c1ccc(-n2ccnn2)cc1; 63.9

## CS(=O)(=O)n1ccnn1

- C-H: CS(=O)(=O)n1[c]cnn1 + [H] (hydrogen atom); 123.1
- C-H: CS(=O)(=O)n1c[c]nn1 + [H] (hydrogen atom); 120.5
- C-H: [CH2]S(=O)(=O)n1ccnn1 + [H] (hydrogen atom); 103.4
- C-S: [CH3] (methyl radical) + O=[S](=O)n1ccnn1; 77.6
- N-S: C[S](=O)=O + C1=CN=N[N]1; 70.3

## Cc1ccc(-n2ccnn2)cc1

- C-H: Cc1ccc(-n2[c]cnn2)cc1 + [H] (hydrogen atom); 120.3
- C-H: Cc1ccc(-n2c[c]nn2)cc1 + [H] (hydrogen atom); 119.7
- C-H: Cc1[c]cc(-n2ccnn2)cc1 + [H] (hydrogen atom); 112.9
- C-H: Cc1c[c]c(-n2ccnn2)cc1 + [H] (hydrogen atom); 112.6
- C-N: Cc1cc[c]cc1 + C1=CN=N[N]1; 109.2
- C-C: [CH3] (methyl radical) + [c]1ccc(-n2ccnn2)cc1; 104.2
- C-H: [CH2]c1ccc(-n2ccnn2)cc1 + [H] (hydrogen atom); 89.0

## ClCn1ccnn1

- C-H: ClCn1[c]cnn1 + [H] (hydrogen atom); 121.7
- C-H: ClCn1c[c]nn1 + [H] (hydrogen atom); 119.9
- C-H: Cl[CH]n1ccnn1 + [H] (hydrogen atom); 94.4
- C-N: [CH2]Cl + C1=CN=N[N]1; 91.3
- C-Cl: [Cl] (chlorine atom) + [CH2]n1ccnn1; 76.3

## Clc1ccc(-c2cnn[nH]2)cc1

- C-C: Clc1cc[c]cc1 + [c]1cnn[nH]1; 127.1
- C-H: Clc1ccc(-c2[c]nn[nH]2)cc1 + [H] (hydrogen atom); 119.5
- C-H: Clc1[c]cc(-c2cnn[nH]2)cc1 + [H] (hydrogen atom); 114.8
- C-H: Clc1c[c]c(-c2cnn[nH]2)cc1 + [H] (hydrogen atom); 112.3
- N-H: Clc1ccc(C2=CN=N[N]2)cc1 + [H] (hydrogen atom); 98.3
- C-Cl: [Cl] (chlorine atom) + [c]1ccc(-c2cnn[nH]2)cc1; 96.9